Computed bonds broken and formed (gas phase, 298.15 K, bond dissociation enthalpies in kJ/mol, ±2 kJ/mol)

N#CCCC=NO + C -> CC#N + CCC=NO
Broken: C-C in N#CCCC=NO 507, C-H in C 438
Formed: C-C in CC#N 512, C-H in CCC=NO 426
ΔH = 945 - 938 = 7 kJ/mol

N#Cc1ccc(C(CCF)=NO)cc1 + ClCl -> N#Cc1ccc(C(CCF)=NO)cc1Cl + Cl
Broken: C-H in N#Cc1ccc(C(CCF)=NO)cc1 479, Cl-Cl in ClCl 242
Formed: C-Cl in N#Cc1ccc(C(CCF)=NO)cc1Cl 404, H-Cl in Cl 431
ΔH = 721 - 835 = -114 kJ/mol

NC(=O)C(CC1CC1)=NO + Cl -> ON=C(Cl)CC1CC1 + NC=O
Broken: C-C in NC(=O)C(CC1CC1)=NO 398, Cl-H in Cl 431
Formed: C-Cl in ON=C(Cl)CC1CC1 380, C-H in NC=O 393
ΔH = 829 - 773 = 56 kJ/mol